**Bonds broken and formed, calculated (isolated molecules, 298.15 K, bond dissociation enthalpies in kJ/mol, from a machine-learned potential, ±2 kJ/mol)**

FCC1NC1C(F)(F)F + N (ammonia) → NF + FCC1NC1C(F)F
Broken: F-C in FCC1NC1C(F)(F)F 527.1, N-H in N (ammonia) 448.6
Formed: F-N in NF 291.8, C-H in FCC1NC1C(F)F 423.2
ΔH = 975.7 - 715.0 = 260.7 kJ/mol